# Calculated isomers (isolated molecules, 298.15 K)

## C7H16N2 (±0.19 kcal/mol)

isomer: enthalpy above the lowest of these (kcal/mol)
NC[C@H]1CCC[C@@H](N)C1: 0.0
NC[C@H]1CCC[C@H](N)C1: 0.8

## C17H30N2O4 (±1 kcal/mol)

N[C@H]1N[C@H](CO[C@@H]2C[C@@H]3C[C@@H]4C[C@@H]4OC[C@@H]3O2)CC[C@H]1CCO: 64.8
CCO[C@H]1C[C@H](C[C@H]2CCCC[C@H]2NO)CC[C@H]1/C(C=O)=N\O: 99.8
COC(=O)[C@H]1OCCC[C@H]1NC(=O)N[C@H]1CCC[C@@H]1C(C)(C)C: 0.0

## C11H18ClNO (±0.2 kcal/mol)

C=CN1C[C@H](C)C[C@H]2[C@@H](Cl)COC[C@H]21: 4.2
C=CN1C[C@H](C)C[C@H]2[C@@H]1COC[C@H]2Cl: 0.0
C=CN1C[C@H](C)C[C@@H]2[C@@H](Cl)COC[C@H]21: 0.1
C=CN1C[C@H](C)C[C@@H]2[C@H](Cl)COC[C@H]21: 1.2

## C10H14F2O2 (±0.2 kcal/mol)

C=C[C@H](CC(C)=O)OC/C=C\C(F)F: 1.6
C=C[C@H](CC(C)=O)OC/C=C/C(F)F: 0.0

## C5H8S (±0.3 kcal/mol)

C=C(C)CC=S: 0.0
S=CCC1CC1: 9.3

## C18H28N2O (±0.3 kcal/mol)

C(#CN1CCCC[C@H]2CC[C@@H]3OCN[C@]231)C1CCCCC1: 0.2
C(#CN1CCCC[C@H]2CC[C@H]3OCN[C@@]231)C1CCCCC1: 0.0
C(#CN1CCCC[C@H]2CC[C@@H]3OCN[C@@]231)C1CCCCC1: 31.2
C(#CN1CCCC[C@H]2CC[C@H]3OCN[C@]231)C1CCCCC1: 20.0

## C14H11FO (±0.3 kcal/mol)

Oc1cccc(/C=C\c2ccc(F)cc2)c1: 2.6
Oc1cccc(/C=C/c2ccc(F)cc2)c1: 0.0

## C9H11NO2 (±0.2 kcal/mol)

C=C[C@H](C#N)C[C@H](C=C)C(=O)O: 0.0
C=C[C@H](C#N)C[C@@H](C=C)C(=O)O: 0.2